## Reaction energies, calculated (gas phase, 298.15 K, from a machine-learned potential, ±2 kJ/mol)

reaction: type; heat of reaction (kJ/mol)
CC(C)C1CCC([Si](C)(C)C)CC1 → C[Si](C)(C)C1CCC(C2CC2)CC1 + [H][H] (hydrogen): reverse of the opening of the three-membered ring with hydrogen; 148
C[Si](C)(C)C1CCC(C2CC2)C(Cl)C1 + Cl (hydrogen chloride) → C[Si](C)(C)C1CCC(C2CC2)CC1 + ClCl (chlorine): reverse of the chlorination of a saturated carbon; 135
C[Si](C)(C)C1CCC(C2CC2Cl)CC1 + Cl (hydrogen chloride) → C[Si](C)(C)C1CCC(C2CC2)CC1 + ClCl (chlorine): reverse of the chlorination of a saturated carbon; 120
CC(=O)N1CC(N)CC1=O + 2 O (water) → CC(=O)N1CC([N+](=O)[O-])CC1=O + 3 [H][H] (hydrogen): reverse of the reduction of the nitro group with hydrogen; 446
CC(=O)N1CC(Cl)([N+](=O)[O-])CC1=O + Cl (hydrogen chloride) → CC(=O)N1CC([N+](=O)[O-])CC1=O + ClCl (chlorine): reverse of the chlorination of a saturated carbon; 100
CC(=O)N1C(=O)CC([N+](=O)[O-])C1Cl + Cl (hydrogen chloride) → CC(=O)N1CC([N+](=O)[O-])CC1=O + ClCl (chlorine): reverse of the chlorination of a saturated carbon; 119
CC (ethane) + O=CN1CC([N+](=O)[O-])CC1=O → CC(=O)N1CC([N+](=O)[O-])CC1=O + C (methane): reverse of the exchange of groups with methane; -39
NC(=O)C1(Br)CCC1Br → NC(=O)C1=CCC1 + BrBr (bromine): reverse of the addition of bromine to the C=C bond; 135
NC(=O)C1CCC1Br → NC(=O)C1=CCC1 + Br (hydrogen bromide): reverse of the addition of hydrogen bromide to the C=C bond; 90
NC(=O)C1CCC1O → NC(=O)C1=CCC1 + O (water): reverse of the addition of water to the C=C bond; 68
NC(=O)C1CCC1 (carbamoylcyclobutane) → NC(=O)C1=CCC1 + [H][H] (hydrogen): reverse of the hydrogenation of the C=C bond; 130
N (ammonia) + O=C(O)C1=CCC1 → NC(=O)C1=CCC1 + O (water): reverse of the hydrolysis of the C(=O)-N bond; -3
NC(=O)C1(Cl)CCC1 → NC(=O)C1=CCC1 + Cl (hydrogen chloride): reverse of the addition of hydrogen chloride to the C=C bond; 79
NC(=O)C1(O)CCC1 → NC(=O)C1=CCC1 + O (water): reverse of the addition of water to the C=C bond; 67
NC(=O)C1=CC(Cl)C1 + Cl (hydrogen chloride) → NC(=O)C1=CCC1 + ClCl (chlorine): reverse of the chlorination of a saturated carbon; 125